Calculated geometry and vibrations of N#CCN[C@H](C(=O)O)[C@H]1CO1, C6H8N2O3 (isolated molecules, Å, at the energy minimum):

19
C6H8N2O3
H 2.22 -0.03 0.86
H -0.54 1.72 1.14
H 3.13 0.29 -0.62
H -3.09 0.64 -1.61
O -2.50 0.40 -0.88
C -0.53 0.64 1.05
H -1.84 0.32 2.79
C 2.21 -0.14 -0.23
C -1.25 0.54 -1.35
H -1.62 -1.15 1.71
H 1.10 0.62 -1.78
O 0.15 -0.04 2.11
C 2.17 -1.58 -0.54
O -1.00 0.91 -2.46
C -0.21 0.12 -0.33
N 1.08 0.60 -0.77
H -0.27 -0.98 -0.29
N 2.07 -2.70 -0.82
C -1.28 -0.17 2.01

Frequencies (harmonic, cm-1): 37, 53, 72, 97, 164, 183, 220, 306, 349, 357, 368, 427, 532, 569, 601, 661, 712, 794, 859, 869, 902, 928, 958, 1000, 1091, 1107, 1156, 1159, 1178, 1182, 1216, 1272, 1290, 1324, 1335, 1376, 1407, 1457, 1479, 1513, 1537, 1822, 2284, 2953, 3089, 3123, 3140, 3150, 3220, 3534, 3768
Zero-point energy: 383.9 kJ/mol
Entropy at 298.15 K (vibrations below 60 cm^-1 counted as 60): 435.6 J/(mol K)
Rotational constants (GHz): 1.311, 0.921, 0.663